## Computed bond dissociation enthalpy by substituent (isolated molecules, 298.15 K, ±2 kJ/mol)

substituent: molecule; product; bond dissociation enthalpy (kJ/mol)
benzyl: CN(CBr)C(=O)CCc1ccccc1; [CH2]N(CBr)C(=O)CCc1ccccc1 + [H]; 398
dihydroxyboryl: CN(CBr)C(=O)CB(O)O; [CH2]N(CBr)C(=O)CB(O)O + [H]; 399
methylthio: CSCC(=O)N(C)CBr; [CH2]N(CBr)C(=O)CSC + [H]; 399
methylsulfonyl: CN(CBr)C(=O)CS(C)(=O)=O; [CH2]N(CBr)C(=O)CS(C)(=O)=O + [H]; 399
methoxycarbonyl: COC(=O)CC(=O)N(C)CBr; [CH2]N(CBr)C(=O)CC(=O)OC + [H]; 399
acetamido: CC(=O)NCC(=O)N(C)CBr; [CH2]N(CBr)C(=O)CNC(C)=O + [H]; 399
acetoxy: CC(=O)OCC(=O)N(C)CBr; [CH2]N(CBr)C(=O)COC(C)=O + [H]; 399
dimethylamino: CN(C)CC(=O)N(C)CBr; [CH2]N(CBr)C(=O)CN(C)C + [H]; 399
nitro: CN(CBr)C(=O)C[N+](=O)[O-]; [CH2]N(CBr)C(=O)C[N+](=O)[O-] + [H]; 399
hydroxy: CN(CBr)C(=O)CO; [CH2]N(CBr)C(=O)CO + [H]; 400
acetyl: CC(=O)CC(=O)N(C)CBr; [CH2]N(CBr)C(=O)CC(C)=O + [H]; 400
cyclopropyl: CN(CBr)C(=O)CC1CC1; [CH2]N(CBr)C(=O)CC1CC1 + [H]; 400
methyl: CCC(=O)N(C)CBr; [CH2]N(CBr)C(=O)CC + [H]; 400
chloro: CN(CBr)C(=O)CCl; [CH2]N(CBr)C(=O)CCl + [H]; 400
carboxy: CN(CBr)C(=O)CC(=O)O; [CH2]N(CBr)C(=O)CC(=O)O + [H]; 401
carboxymethyl: CN(CBr)C(=O)CCC(=O)O; [CH2]N(CBr)C(=O)CCC(=O)O + [H]; 401
carbamoyl: CN(CBr)C(=O)CC(N)=O; [CH2]N(CBr)C(=O)CC(N)=O + [H]; 402
formyl: CN(CBr)C(=O)CC=O; [CH2]N(CBr)C(=O)CC=O + [H]; 402
cyano: CN(CBr)C(=O)CC#N; [CH2]N(CBr)C(=O)CC#N + [H]; 402
mercapto: CN(CBr)C(=O)CS; [CH2]N(CBr)C(=O)CS + [H]; 403